Distorted molecules: computed positions (Å) and forces (kJ/mol/Å, ±0.9); atoms in the order of the SMILES, hydrogens last

## CP(C)/C=N\C(=O)CCO

Energy above the relaxed shape: 281.0 kJ/mol

atom x y z Fx Fy Fz
C1 -2.099 -1.143 -2.400 -8.1 19.7 4.0
P2 -0.732 -0.888 -1.203 22.2 56.1 35.6
C3 0.684 -0.698 -2.361 8.1 -2.1 0.2
C4 -1.026 0.896 -0.852 270.2 295.2 377.4
N5 -0.257 1.770 0.323 -850.3 20.4 -928.9
C6 0.541 0.971 0.863 428.3 -211.4 425.7
O7 1.681 0.808 0.476 98.0 -104.9 -43.2
C8 0.082 0.669 2.265 11.9 -88.7 61.2
C9 1.157 -0.041 3.070 -6.2 -8.6 4.9
O10 2.300 0.765 3.257 2.5 2.0 -2.7
H11 -2.106 -0.386 -3.185 0.1 -2.0 -0.5
H12 -1.983 -2.123 -2.861 5.8 -1.7 2.5
H13 -3.054 -1.130 -1.878 -0.1 -0.5 -0.3
H14 0.469 0.016 -3.155 -2.0 0.1 1.8
H15 0.897 -1.671 -2.803 -1.6 -3.1 0.8
H16 1.552 -0.365 -1.798 -1.2 1.1 1.8
H17 -1.773 1.426 -1.445 18.6 36.8 55.2
H18 -0.191 1.614 2.738 5.4 -3.1 -6.9
H19 -0.827 0.067 2.202 -2.1 -4.7 7.0
H20 0.774 -0.275 4.061 1.7 0.1 2.1
H21 1.418 -0.983 2.578 0.8 0.5 0.1
H22 2.669 0.907 2.379 -1.9 -1.3 2.2

## C#C[C@H]1CC[C@H]([Si](C)(C)C)C1

Energy above the relaxed shape: 38.3 kJ/mol

atom x y z Fx Fy Fz
C1 -2.651 3.289 0.274 226.1 -274.4 228.9
C2 -1.983 2.487 0.946 -178.6 247.7 -197.9
C3 -1.177 1.525 1.657 72.1 57.9 184.4
C4 -1.845 0.165 1.672 46.4 -61.3 80.2
C5 -1.533 -0.423 0.304 43.2 -212.3 -10.7
C6 -0.256 0.288 -0.234 -22.4 41.7 70.6
Si7 1.091 -0.855 -0.852 6.3 43.1 48.2
C8 1.637 -1.953 0.584 -20.6 -18.7 -124.1
C9 2.544 0.216 -1.400 22.7 -181.0 -16.6
C10 0.427 -1.851 -2.288 20.5 -177.7 164.6
C11 0.143 1.240 0.955 33.0 -38.1 -114.4
H12 -3.223 3.973 -0.247 -67.2 79.0 -62.3
H13 -0.937 1.918 2.707 -59.4 -46.7 -124.2
H14 -1.341 -0.427 2.456 -18.2 11.7 -24.4
H15 -2.899 0.191 1.924 -13.6 6.8 -10.0
H16 -2.361 -0.291 -0.359 -47.8 26.5 -49.8
H17 -1.424 -1.575 0.363 -1.2 164.1 4.8
H18 -0.551 0.936 -1.056 -10.3 8.0 -19.9
H19 0.832 -2.576 0.950 -20.4 -15.3 12.1
H20 2.415 -2.601 0.196 16.4 -26.3 5.4
H21 2.057 -1.404 1.393 26.6 52.3 63.8
H22 3.370 -0.439 -1.762 -49.6 43.8 8.0
H23 2.937 0.767 -0.577 19.9 59.4 55.3
H24 2.236 0.860 -2.195 -5.6 55.4 -49.3
H25 -0.415 -2.510 -1.938 60.1 67.6 -36.9
H26 0.107 -1.243 -3.081 -42.4 70.8 -107.0
H27 1.218 -2.541 -2.620 -22.8 23.8 -14.2
H28 0.813 0.696 1.623 -4.1 15.5 20.9
H29 0.647 2.147 0.601 -9.0 -23.2 14.4